Computed bonds broken and formed (isolated molecules, 298.15 K, bond dissociation enthalpies in kJ/mol, machine-learned potential, ±2 kJ/mol)

CCCC(O)CC(C)C + O → CC(C)CC(O)O + CCC
Broken: C-C in CCCC(O)CC(C)C 359, O-H in O 496
Formed: C-O in CC(C)CC(O)O 418, C-H in CCC 424
ΔH = 855 - 842 = 13 kJ/mol